Distorted molecules: computed forces (kcal/mol/Å, ±0.2) and positions (Å); atoms in the order of the SMILES, hydrogens last

CSCC(=O)O[C@@H](C)CO:

Energy above the relaxed shape: 154.1 kcal/mol

Forces:
C1 -49.4 103.6 -42.5
S2 -31.9 -6.4 35.1
C3 10.5 59.2 84.6
C4 45.7 -29.9 -180.0
O5 -109.1 -22.9 97.2
O6 35.7 19.7 150.8
C7 156.8 -90.4 -98.4
C8 -66.5 -257.3 -130.4
C9 8.6 -11.9 -100.9
O10 -49.2 112.3 31.8
H11 31.6 -79.9 11.8
H12 28.0 -0.7 24.7
H13 12.8 -9.0 -20.7
H14 -2.3 7.4 -10.2
H15 68.0 -38.9 -61.4
H16 -145.7 100.5 101.7
H17 -32.6 55.9 39.1
H18 0.8 100.9 -12.9
H19 49.8 42.3 34.5
H20 -52.5 19.0 43.2
H21 58.6 17.9 33.9
H22 32.4 -91.4 -31.0

Positions:
C1 0.470 2.951 1.947
S2 1.645 2.613 0.553
C3 1.780 0.862 0.987
C4 0.560 0.203 0.833
O5 -0.369 -0.039 1.416
O6 0.507 -0.285 -0.793
C7 -0.762 -0.906 -0.940
C8 -0.708 -0.429 -2.342
C9 -0.794 -2.471 -0.647
O10 -0.444 -2.918 0.653
H11 0.089 4.181 1.778
H12 0.859 2.892 2.919
H13 -0.514 2.462 2.017
H14 2.120 0.737 2.034
H15 2.437 0.425 0.388
H16 -1.436 -0.352 -0.620
H17 0.076 -1.139 -2.981
H18 -0.781 0.500 -2.661
H19 -1.740 -1.037 -2.970
H20 0.075 -2.891 -1.417
H21 -1.871 -2.868 -1.101
H22 -0.778 -2.010 1.187

NC[C@@H]1C[C@@H]1c1ccncc1:

Energy above the relaxed shape: 29.3 kcal/mol

Forces:
N1 67.3 -116.4 23.0
C2 -33.4 51.2 -51.9
C3 33.2 -43.4 -20.7
C4 61.9 25.4 6.7
C5 43.3 -23.1 -36.9
C6 83.7 5.2 42.3
C7 -45.2 -21.3 -38.6
C8 -71.1 -7.6 -1.5
N9 -31.8 11.4 8.3
C10 89.6 -33.5 -16.2
C11 -63.0 32.6 61.9
H12 -49.2 76.1 16.6
H13 -6.0 32.5 -23.7
H14 5.6 -23.1 31.4
H15 -2.7 -3.9 3.1
H16 -17.4 -4.3 16.6
H17 -1.3 6.2 -0.8
H18 -52.1 -4.7 2.8
H19 -57.4 26.2 2.2
H20 -1.6 11.5 23.3
H21 47.4 3.1 -2.2
H22 -16.6 5.5 -36.0
H23 16.6 -5.7 -9.8

Positions:
N1 0.587 2.411 -0.650
C2 -0.103 1.437 -1.470
C3 0.714 0.261 -1.766
C4 0.064 -1.115 -2.056
C5 0.802 -0.887 -0.752
C6 0.090 -0.771 0.510
C7 -1.239 -0.781 0.748
C8 -1.746 -0.670 2.021
N9 -1.023 -0.506 3.117
C10 0.252 -0.372 2.933
C11 0.926 -0.610 1.636
H12 0.124 3.218 -0.549
H13 0.771 1.910 0.259
H14 -0.331 1.990 -2.465
H15 -1.080 1.153 -1.079
H16 1.645 0.472 -2.341
H17 0.530 -1.793 -2.760
H18 -0.961 -1.088 -2.062
H19 1.871 -1.396 -0.706
H20 -1.856 -1.050 -0.136
H21 -2.893 -0.752 2.151
H22 0.874 -0.315 3.891
H23 1.975 -0.450 1.635

O=C(CCC(=O)[C@@H]1CO1)Cc1ccccc1:

Energy above the relaxed shape: 210.5 kcal/mol

Forces:
O1 -107.5 -141.3 86.6
C2 198.1 98.9 138.3
C3 35.5 -77.9 -37.7
C4 -220.8 -93.4 39.3
C5 32.7 76.3 261.4
O6 22.1 -46.0 -236.3
C7 -95.8 18.0 28.1
C8 -22.9 173.9 -100.3
O9 69.7 7.2 27.7
C10 -99.9 52.9 -192.4
C11 -63.4 -137.1 44.5
C12 145.1 -39.8 -41.4
C13 -50.5 75.3 -49.9
C14 78.9 45.6 -3.9
C15 -70.2 -138.6 89.2
C16 106.4 213.0 -135.0
H17 -10.2 51.9 6.5
H18 26.3 36.1 -38.1
H19 30.2 9.8 -79.1
H20 115.3 52.5 20.6
H21 28.6 -33.6 -5.1
H22 9.5 -42.7 1.6
H23 -11.2 -125.2 39.0
H24 -41.6 11.0 43.4
H25 42.7 0.5 -15.3
H26 -78.4 21.2 45.3
H27 11.6 5.5 3.0
H28 -5.2 -4.0 -16.8
H29 15.1 3.0 -18.1
H30 -90.1 -73.2 94.6

Positions:
O1 -0.840 -1.480 0.650
C2 -0.597 -0.861 -0.284
C3 0.769 -0.008 0.258
C4 1.706 -0.787 1.223
C5 1.821 -2.269 0.660
O6 2.076 -2.493 -0.402
C7 2.207 -3.322 1.706
C8 1.130 -3.710 2.811
O9 2.254 -3.004 3.071
C10 -1.185 -0.319 -1.328
C11 -1.273 1.291 -1.366
C12 -0.737 1.956 -2.421
C13 -0.564 3.264 -2.246
C14 -1.600 3.997 -1.572
C15 -2.359 3.374 -0.719
C16 -2.224 1.749 -0.500
H17 0.498 0.924 0.591
H18 1.345 -0.126 -0.612
H19 1.129 -0.941 2.414
H20 2.522 -0.376 1.553
H21 2.833 -4.041 1.300
H22 0.296 -2.930 2.764
H23 0.946 -4.640 2.990
H24 -0.537 -0.634 -2.294
H25 -2.302 -0.641 -1.340
H26 0.247 1.458 -3.106
H27 0.002 3.803 -2.984
H28 -1.503 5.077 -1.436
H29 -3.117 3.802 -0.034
H30 -2.907 1.431 0.085

CSC[C@@H](C=O)OC(C)=O:

Energy above the relaxed shape: 8.8 kcal/mol

Forces:
C1 -23.1 1.1 -43.0
S2 -4.1 -6.0 6.8
C3 -9.2 23.3 15.9
C4 33.8 -5.0 -9.5
C5 -58.6 12.8 -16.8
O6 35.1 -12.7 13.9
O7 4.6 12.1 1.5
C8 14.3 89.6 3.5
C9 -56.6 -47.7 11.1
O10 -28.7 -77.4 3.8
H11 -5.7 -21.9 18.7
H12 28.9 12.0 7.1
H13 0.7 5.6 15.9
H14 11.8 -13.9 -7.5
H15 -5.9 -4.3 -8.3
H16 0.1 2.6 -2.8
H17 10.9 -1.4 1.8
H18 33.6 19.2 -16.4
H19 10.1 8.6 2.4
H20 8.0 3.2 2.0

Positions:
C1 -1.027 -2.016 0.988
S2 -2.235 -0.754 1.394
C3 -1.979 0.440 0.093
C4 -0.609 1.071 0.076
C5 -0.012 1.340 1.463
O6 0.979 0.852 1.873
O7 0.276 0.161 -0.638
C8 1.452 0.687 -1.062
C9 2.389 -0.315 -1.613
O10 1.732 1.914 -1.029
H11 -1.248 -2.848 1.594
H12 -0.036 -1.703 1.135
H13 -1.143 -2.331 -0.073
H14 -2.731 1.235 0.321
H15 -2.164 0.037 -0.887
H16 -0.625 2.021 -0.455
H17 -0.687 2.007 2.051
H18 3.191 0.119 -2.102
H19 1.801 -0.966 -2.291
H20 2.671 -0.994 -0.811

C=C[C@@H](O)O/C=C\c1ccc(C(F)(F)F)cc1:

Energy above the relaxed shape: 57.3 kcal/mol

Forces:
C1 47.9 -52.2 22.6
C2 -115.4 -86.3 74.0
C3 -113.5 0.0 -177.5
O4 0.6 6.1 21.7
O5 10.7 -11.0 18.8
C6 79.2 4.8 -101.7
C7 -27.0 -19.9 46.1
C8 -27.4 59.6 -12.0
C9 -66.3 103.0 -56.6
C10 -21.8 5.8 55.9
C11 87.1 -24.2 -111.8
C12 33.1 -41.8 17.5
F13 -24.9 52.7 13.9
F14 18.1 15.9 4.2
F15 -28.6 -55.0 -12.6
C16 -100.3 51.8 117.8
C17 100.3 -82.7 -75.3
H18 21.2 19.9 -18.1
H19 -19.0 34.2 -13.4
H20 64.6 77.3 -38.2
H21 72.0 -4.3 114.3
H22 17.2 13.2 6.6
H23 -10.2 -21.1 45.0
H24 -24.0 26.0 2.6
H25 54.0 -94.6 39.0
H26 18.0 -9.5 -22.3
H27 6.3 -3.4 -5.3
H28 -52.2 35.7 44.8

Positions:
C1 -3.584 1.819 2.879
C2 -2.249 1.608 2.627
C3 -1.606 0.274 2.983
O4 -2.522 -0.810 3.015
O5 -0.788 0.062 1.813
C6 -0.070 -1.078 1.955
C7 0.881 -1.484 0.992
C8 1.126 -0.981 -0.341
C9 2.101 -1.608 -1.151
C10 2.355 -1.153 -2.458
C11 1.665 -0.018 -2.880
C12 1.960 0.577 -4.298
F13 2.811 -0.355 -4.948
F14 0.849 0.634 -5.036
F15 2.584 1.829 -4.240
C16 0.776 0.613 -2.188
C17 0.429 0.212 -0.845
H18 -4.230 1.043 3.380
H19 -3.956 2.788 2.845
H20 -1.669 2.316 2.275
H21 -1.072 0.238 3.786
H22 -3.167 -0.811 2.286
H23 -0.080 -1.595 2.843
H24 1.503 -2.400 1.225
H25 2.515 -2.426 -0.815
H26 3.078 -1.655 -3.021
H27 0.244 1.490 -2.550
H28 -0.244 0.740 -0.324

C#C/C=C/C[SiH3]:

Energy above the relaxed shape: 3.5 kcal/mol

Forces:
C1 -0.3 -0.2 0.0
C2 -1.1 -0.8 1.7
C3 -12.0 -27.5 78.9
C4 -0.8 -1.0 2.5
C5 -0.1 0.4 0.1
Si6 0.0 -0.4 -0.2
H7 0.4 0.2 -0.2
H8 13.3 29.1 -82.6
H9 0.3 0.1 0.2
H10 0.2 0.1 -0.4
H11 0.0 -0.1 -0.1
H12 0.0 0.1 0.0
H13 0.0 0.0 0.0
H14 0.0 0.1 0.0

Positions:
C1 -3.440 -1.397 -0.204
C2 -2.317 -1.030 -0.456
C3 -1.001 -0.590 -0.780
C4 0.013 -0.603 0.097
C5 1.387 -0.105 -0.200
Si6 1.718 1.536 0.660
H7 -4.424 -1.723 0.025
H8 -0.850 -0.263 -1.709
H9 -0.177 -0.964 1.102
H10 1.526 0.027 -1.274
H11 2.137 -0.821 0.145
H12 1.498 1.385 2.112
H13 3.113 1.959 0.425
H14 0.799 2.564 0.137

O=C(O)[C@@H](O)[C@@H](O)CC(F)F:

Energy above the relaxed shape: 48.3 kcal/mol

Forces:
O1 -1.4 -0.5 -1.0
C2 3.4 1.7 -1.2
O3 -0.6 0.0 1.6
C4 -11.6 -1.4 -0.9
O5 0.5 -0.6 -0.8
C6 40.6 -3.4 -23.7
O7 45.3 -12.3 -0.8
C8 -139.3 57.6 185.2
C9 13.4 4.9 -40.1
F10 12.4 24.3 -47.1
F11 4.1 -3.3 8.0
H12 -0.6 0.1 -2.2
H13 0.2 -0.1 0.4
H14 0.0 0.2 0.4
H15 -4.4 0.8 0.3
H16 1.2 0.1 1.0
H17 -6.6 -46.2 -27.7
H18 43.5 -17.2 -58.4
H19 -0.3 -4.8 7.0

Positions:
O1 1.842 -0.516 2.901
C2 1.685 -0.721 1.726
O3 2.697 -0.982 0.908
C4 0.276 -0.723 1.128
O5 -0.622 -0.246 2.086
C6 0.170 0.121 -0.141
O7 1.025 -0.511 -1.092
C8 -1.071 0.107 -0.880
C9 -1.466 1.228 -1.685
F10 -0.603 1.015 -2.736
F11 -2.716 1.160 -2.192
H12 2.366 -0.987 -0.008
H13 0.044 -1.759 0.852
H14 -0.111 -0.183 2.906
H15 0.532 1.131 0.082
H16 0.920 -0.077 -1.943
H17 -1.556 -0.790 -1.036
H18 -1.921 0.417 0.209
H19 -1.293 2.246 -1.338

N#C[C@@](O)(CC(F)F)C(F)(F)F:

Energy above the relaxed shape: 86.9 kcal/mol

Forces:
N1 282.6 -262.2 -85.6
C2 -266.7 284.9 73.9
C3 -60.0 53.5 50.2
O4 -141.4 -131.8 4.5
C5 42.6 -49.3 -51.6
C6 18.0 -35.4 -75.2
F7 9.9 19.4 11.0
F8 -3.9 -17.2 36.5
C9 41.2 206.0 -299.8
F10 -62.7 -202.6 225.9
F11 19.4 -42.1 21.5
F12 18.5 33.5 36.6
H13 142.4 98.7 -3.5
H14 0.1 -12.6 6.8
H15 5.7 17.7 21.5
H16 -45.7 39.6 27.3

Positions:
N1 1.371 -2.370 -0.036
C2 0.594 -1.702 0.203
C3 -0.161 -0.453 0.431
O4 0.098 0.164 1.697
C5 -0.142 0.726 -0.586
C6 1.348 1.055 -0.830
F7 1.933 1.448 0.300
F8 1.441 2.060 -1.815
C9 -1.665 -0.853 0.681
F10 -1.867 -1.718 1.374
F11 -2.456 0.273 0.729
F12 -2.080 -1.466 -0.667
H13 0.779 0.682 1.764
H14 -0.677 1.626 -0.274
H15 -0.531 0.313 -1.562
H16 2.044 0.180 -1.286